**Conformers (calculated, gas phase, atoms numbered as in the SMILES, hydrogens last, ±0.4 kJ/mol)**

**C/C(=C/c1ccc(F)cc1)C1CC1**

conformer: shape | relative energy (kJ/mol)
1: C2-C3-C4-C5 -140°; C1-C2-C11-C12 -15° | 0.00
2: C2-C3-C4-C5 -144°; C1-C2-C11-C12 -136° | 2.78

**C/C(=C\c1ccc(F)cc1)C1CC1**

1: C2-C3-C4-C5 141°; C1-C2-C11-C12 28° | 0.00
2: C2-C3-C4-C5 139°; C1-C2-C11-C12 155° | 0.86

**COc1ccc2cc([N+](=O)[O-])oc2c1**

1: C1-O2-C3-C4 180°; C7-C8-N9-O10 -1° | 0.00
2: C1-O2-C3-C4 -1°; C7-C8-N9-O10 0° | 4.41

**CSc1ccccc1N(OB(O)O)C(C)=O**

1: C1-S2-C3-C4 -71°; C7-C8-N9-O10 -108°; C8-N9-O10-B11 112°; N9-O10-B11-O12 -177°; O10-B11-O12-H24 3° | 0.00
2: C1-S2-C3-C4 97°; C7-C8-N9-O10 -98°; C8-N9-O10-B11 133°; N9-O10-B11-O12 24°; O10-B11-O12-H24 24°; hydrogen bond O12-H···O16 1.84 Å | 3.38
3: C1-S2-C3-C4 96°; C7-C8-N9-O10 -99°; C8-N9-O10-B11 129°; N9-O10-B11-O12 175°; O10-B11-O12-H24 -6° | 8.63
4: C1-S2-C3-C4 113°; C7-C8-N9-O10 106°; C8-N9-O10-B11 118°; N9-O10-B11-O12 -162°; O10-B11-O12-H24 -171° | 23.53

**CC[P@@H]Br**

conformer: shape; relative energy (kJ/mol)
1: C1-C2-P3-Br4 -54°; 0.00
2: C1-C2-P3-Br4 75°; 0.68
3: C1-C2-P3-Br4 -171°; 2.20

**N#CC[C@@H]1C(=O)NC(=O)[C@@H]1Oc1ccccc1**

conformer: shape | relative energy (kJ/mol)
1: C2-C3-C4-C5 -178°; C8-C10-O11-C12 95°; C10-O11-C12-C13 -26° | 0.00
2: C2-C3-C4-C5 -178°; C8-C10-O11-C12 91°; C10-O11-C12-C13 79° | 2.46
3: C2-C3-C4-C5 56°; C8-C10-O11-C12 163°; C10-O11-C12-C13 -178° | 5.61
4: C2-C3-C4-C5 53°; C8-C10-O11-C12 93°; C10-O11-C12-C13 160° | 9.28
5: C2-C3-C4-C5 -78°; C8-C10-O11-C12 93°; C10-O11-C12-C13 157° | 9.53